Electron affinities of radicals, computed (isolated molecules, 298.15 K, from a machine-learned potential, ±0.8 kcal/mol):

radical,anion,electron affinity (kcal/mol)
O=C([N]c1cnc(F)cc1C=NO)C12CCNCC1COCC2,O=C([N-]c1cnc(F)cc1C=NO)C12CCNCC1COCC2,81.6
[O]N=Cc1cc(F)ncc1NC(=O)C12CCNCC1COCC2,O=C(Nc1cnc(F)cc1C=N[O-])C12CCNCC1COCC2,76.3
O=C[CH]SSCc1cccs1,O=C[CH-]SSCc1cccs1,58.8